## Heats of reaction (computed, gas phase, 298.15 K, ±3 kJ/mol)

reaction                                                                           type                                             ΔH (kJ/mol)
CCc1nc(N)c[nH]1 + chlorine, ClCl = Nc1c[nH]c(CCCl)n1 + hydrogen chloride, Cl       chlorination of a saturated carbon               -123.7
CCc1nc(O)c[nH]1 + methane, C = ethane, CC + Cc1nc(O)c[nH]1                         exchange of groups with methane                  10.4
COc1c[nH]cn1 + nitric acid, O[N+](=O)[O-] = COc1c[nH]c([N+](=O)[O-])n1 + water, O  nitration of the aromatic ring with nitric acid  -115.5